Calculated electron affinities of radicals (isolated molecules, 298.15 K, ±0.7 kcal/mol)

radical: anion | electron affinity (kcal/mol)
[CH2]C(=O)NC1CC(O)(F)SCN1: [CH2-]C(=O)NC1CC(O)(F)SCN1 | 44.7
CC(=O)[N]C1CC(O)(F)SCN1: CC(=O)[N-]C1CC(O)(F)SCN1 | 74.1
CC(=O)NC1CC([O])(F)SCN1: CC(=O)NC1CC([O-])(F)SCN1 | 80.8
[CH2]C(=O)NC1CC1NCc1nnc[nH]1: [CH2-]C(=O)NC1CC1NCc1nnc[nH]1 | 56.4
CC(=O)NC1CC1[N]Cc1nnc[nH]1: CC(=O)NC1CC1[N-]Cc1nnc[nH]1 | 45.1
CC(=O)NC1CC1NCC1=NN=C[N]1: CC(=O)NC1CC1NCc1nnc[n-]1 | 88.6
[CH2]C(=O)NC1CCC(B(O)O)N(C#N)C1C(N)=O: [CH2-]C(=O)NC1CCC(B(O)O)N(C#N)C1C(N)=O | 56.2
CC(=O)[N]C1CCC(B(O)O)N(C#N)C1C(N)=O: CC(=O)[N-]C1CCC(B(O)O)N(C#N)C1C(N)=O | 84.9
CC(=O)NC1CCC(B(O)O)N(C#N)[C]1C(N)=O: CC(=O)NC1CCC(B(O)O)N(C#N)[C-]1C(N)=O | 64.6
CC(=O)NC1CCC(B(O)O)N(C#N)C1C([NH])=O: CC(=O)NC1CCC(B(O)O)N(C#N)C1C([NH-])=O | 90.0
[CH2]C(=O)NC1CCC(F)(C#Cc2cccnc2)CC1(N)C(F)F: [CH2-]C(=O)NC1CCC(F)(C#Cc2cccnc2)CC1(N)C(F)F | 47.9
CC(=O)[N]C1CCC(F)(C#Cc2cccnc2)CC1(N)C(F)F: CC(=O)[N-]C1CCC(F)(C#Cc2cccnc2)CC1(N)C(F)F | 76.8
CC(=O)NC1CCC(F)(C#Cc2cccnc2)CC1([NH])C(F)F: CC(=O)NC1CCC(F)(C#Cc2cccnc2)CC1([NH-])C(F)F | 50.6
[CH2]C(=O)NC1CCC(N=Cc2n[nH]c3cnncc23)C1: [CH2-]C(=O)NC1CCC(N=Cc2n[nH]c3cnncc23)C1 | 42.5
CC(=O)[N]C1CCC(N=Cc2n[nH]c3cnncc23)C1: CC(=O)[N-]C1CCC(N=Cc2n[nH]c3cnncc23)C1 | 67.9
CC(=O)NC1CCC(N=CC2=N[N]c3cnncc32)C1: CC(=O)NC1CCC(N=Cc2n[n-]c3cnncc23)C1 | 95.2
[CH2]C(=O)NC1CCC(P(C)C)SCC1N(CCO)C(=O)O: [CH2-]C(=O)NC1CCC(P(C)C)SCC1N(CCO)C(=O)O | 49.1
CC(=O)[N]C1CCC(P(C)C)SCC1N(CCO)C(=O)O: CC(=O)[N-]C1CCC(P(C)C)SCC1N(CCO)C(=O)O | 75.3
CC(=O)NC1CCC(P(C)C)SCC1N(CCO)C([O])=O: CC(=O)NC1CCC(P(C)C)SCC1N(CCO)C(=O)[O-] | 98.5
[CH2]C(=O)NC1CCC(SCCNO)CC1: [CH2-]C(=O)NC1CCC(SCCNO)CC1 | 39.0
CC(=O)[N]C1CCC(SCCNO)CC1: CC(=O)[N-]C1CCC(SCCNO)CC1 | 66.2
CC(=O)NC1CCC(SCC[N]O)CC1: CC(=O)NC1CCC(SCC[N-]O)CC1 | 25.9
CC(=O)NC1CCC(SCCN[O])CC1: CC(=O)NC1CCC(SCCN[O-])CC1 | 39.6